## Isomers, calculated (isolated molecules, 298.15 K)

### C2HN3O2 (±0.014 eV)

isomer,enthalpy above the lowest of these (eV)
O=Cc1nnno1,0.000
O=Cc1nnon1,0.444

### C12H17BrN2O4S (±0.013 eV)

isomer,enthalpy above the lowest of these (eV)
CCO[C@@]1(Br)CC[C@@H](S(=O)(=O)c2ncccc2OC)N1,0.000
CCO[C@@]1(Br)CC[C@H](S(=O)(=O)c2ncccc2OC)N1,0.085

### C9H23N5O (±0.011 eV)

isomer,enthalpy above the lowest of these (eV)
CO[C@@H]1[N@@](C)[C@@]1(CCN(N)CN)N(C)C,0.000
CO[C@@H]1[N@](C)[C@@]1(CCN(N)CN)N(C)C,0.058
CO[C@@H]1[N@@](C)[C@]1(CCN(N)CN)N(C)C,0.076
CO[C@@H]1[N@](C)[C@]1(CCN(N)CN)N(C)C,0.199

### C8H12O3S (±0.02 eV)

isomer,enthalpy above the lowest of these (eV)
COCOCOCc1cccs1,0.000
C#C[C@@H]1CCC[C@@H](S(C)(=O)=O)O1,0.893

### C6H7FN2O (±0.02 eV)

isomer,enthalpy above the lowest of these (eV)
N#CN1CC[C@@H](F)CC1=O,0.000
N#CC[C@@H]1NC(=O)[C@H]1CF,0.372
N#CCC[C@@](O)(C#N)CF,0.512

### C13H18N4O4 (±0.04 eV)

isomer,enthalpy above the lowest of these (eV)
CC(=O)NC1([C@@H](C(=O)O)C(=O)c2cn[nH]n2)CCCCC1,0.000
CC(=O)Nc1ccc(OC[C@@H]2CO[C@@H]3OCN[C@]23N)cn1,0.770
CNc1cc(CO[C@@H]2CC[C@@H](N(C=O)C(C)=O)O2)cnn1,1.357